Enthalpies of isomers, computed (isolated molecules, 298.15 K)

C5H13BN4O2 (±0.9 kJ/mol):

{"isomer": "NN[C@@]12NCN[C@@H]1C[C@@H]2B(O)O", "enthalpy_above_the_lowest_of_these_kj_per_mol": 0}
{"isomer": "NN[C@@]12NCN[C@@H]1C[C@H]2B(O)O", "enthalpy_above_the_lowest_of_these_kj_per_mol": 0}

C8H11Cl (±0.8 kJ/mol):

{"isomer": "C=C/C=C/[C@@H]1C[C@@H]1CCl", "enthalpy_above_the_lowest_of_these_kj_per_mol": 0}
{"isomer": "C=C/C=C\\[C@@H]1C[C@H]1CCl", "enthalpy_above_the_lowest_of_these_kj_per_mol": 1}
{"isomer": "C=C/C=C\\[C@@H]1C[C@@H]1CCl", "enthalpy_above_the_lowest_of_these_kj_per_mol": 7}
{"isomer": "C=C/C=C/[C@@H]1C[C@H]1CCl", "enthalpy_above_the_lowest_of_these_kj_per_mol": 0}

C11H16N2O3 (±3 kJ/mol):

{"isomer": "COCNC(=O)[C@@H](N)c1ccc(OC)cc1", "enthalpy_above_the_lowest_of_these_kj_per_mol": 42}
{"isomer": "CC(=O)NCOCOCc1ccc(N)cc1", "enthalpy_above_the_lowest_of_these_kj_per_mol": 0}

C12H20S2 (±1 kJ/mol):

{"isomer": "C1CC[C@@]23CCSC[C@H]2SCC[C@H]3C1", "enthalpy_above_the_lowest_of_these_kj_per_mol": 0}
{"isomer": "C1CC[C@@]23CCSC[C@@H]2SCC[C@@H]3C1", "enthalpy_above_the_lowest_of_these_kj_per_mol": 23}
{"isomer": "C1CC[C@@]23CCSC[C@@H]2SCC[C@H]3C1", "enthalpy_above_the_lowest_of_these_kj_per_mol": 16}
{"isomer": "C1CC[C@@]23CCSC[C@H]2SCC[C@@H]3C1", "enthalpy_above_the_lowest_of_these_kj_per_mol": 34}

C7H10O4 (±2 kJ/mol):

{"isomer": "CC(=O)O[C@@H](C=O)C[C@H]1CO1", "enthalpy_above_the_lowest_of_these_kj_per_mol": 103}
{"isomer": "C#CCCOC(=O)OCOC", "enthalpy_above_the_lowest_of_these_kj_per_mol": 174}
{"isomer": "C#C[C@@H](O)[C@@H](O)COC(C)=O", "enthalpy_above_the_lowest_of_these_kj_per_mol": 140}
{"isomer": "CC(=O)OC(=C=O)CCCO", "enthalpy_above_the_lowest_of_these_kj_per_mol": 95}
{"isomer": "C=CCOC(=O)OCC(C)=O", "enthalpy_above_the_lowest_of_these_kj_per_mol": 32}
{"isomer": "CC(=O)[C@@H]1C[C@H]1[C@@H](O)C(=O)O", "enthalpy_above_the_lowest_of_these_kj_per_mol": 0}
{"isomer": "CC(=O)C(=O)CCC(=O)CO", "enthalpy_above_the_lowest_of_these_kj_per_mol": 15}
{"isomer": "COC(=O)/C=C\\CC(=O)OC", "enthalpy_above_the_lowest_of_these_kj_per_mol": 0}

C11H13FN2 (±1 kJ/mol):

{"isomer": "C=C[C@@H](N/C=C\\F)c1ccc(N)cc1", "enthalpy_above_the_lowest_of_these_kj_per_mol": 0}
{"isomer": "C=C[C@@H](N/C=C/F)c1ccc(N)cc1", "enthalpy_above_the_lowest_of_these_kj_per_mol": 9}

C7H13NO2SSi (±2 kJ/mol):

{"isomer": "C[Si](C)(C)[C@@H]1C(=O)NC(=O)[C@H]1S", "enthalpy_above_the_lowest_of_these_kj_per_mol": 0}
{"isomer": "C[S@@](=O)c1cc([Si](C)(C)C)no1", "enthalpy_above_the_lowest_of_these_kj_per_mol": 336}

C12H13FO2S (±1.1 kJ/mol):

{"isomer": "C=C[C@@H](O/C=C/[S@](C)=O)c1ccc(F)cc1", "enthalpy_above_the_lowest_of_these_kj_per_mol": 0}
{"isomer": "C=C[C@@H](O/C=C\\[S@@](C)=O)c1ccc(F)cc1", "enthalpy_above_the_lowest_of_these_kj_per_mol": 11}
{"isomer": "C=C[C@@H](O/C=C\\[S@](C)=O)c1ccc(F)cc1", "enthalpy_above_the_lowest_of_these_kj_per_mol": 11}
{"isomer": "C=C[C@@H](O/C=C/[S@@](C)=O)c1ccc(F)cc1", "enthalpy_above_the_lowest_of_these_kj_per_mol": 4}